Relaxed molecules, computed positions (Å). Atoms in the order of the SMILES, hydrogens last

**O=[N+]([O-])c1ccc([C@H]2C=C2O)cc1**

atom x y z
O1 -0.129 -0.679 4.206
N2 0.765 -0.177 3.540
O3 1.806 0.272 3.999
C4 0.576 -0.107 2.087
C5 1.572 0.458 1.308
C6 1.379 0.523 -0.064
C7 0.214 0.031 -0.652
C8 0.040 0.114 -2.132
C9 -0.788 -0.936 -2.891
C10 -1.305 0.234 -2.747
O11 -2.341 1.054 -2.929
C12 -0.770 -0.533 0.165
C13 -0.597 -0.606 1.538
H14 2.469 0.832 1.777
H15 2.148 0.958 -0.691
H16 0.892 0.565 -2.639
H17 -0.792 -1.956 -3.218
H18 -2.122 1.911 -2.556
H19 -1.675 -0.920 -0.281
H20 -1.345 -1.038 2.184

**O=C1OC[C@H](C2CC2)[C@@H]1CCO**

atom x y z
O1 -1.358 0.770 -2.812
C2 -1.134 0.139 -1.814
O3 -1.937 -0.868 -1.407
C4 -1.447 -1.415 -0.171
C5 0.025 -1.017 -0.102
C6 0.587 -1.035 1.288
C7 2.070 -1.176 1.478
C8 1.157 -2.319 1.824
C9 0.008 0.329 -0.835
C10 -0.249 1.546 0.065
C11 -0.618 2.803 -0.718
O12 0.242 3.028 -1.819
H13 -1.612 -2.489 -0.196
H14 -2.020 -0.983 0.651
H15 0.594 -1.725 -0.713
H16 0.072 -0.410 2.006
H17 2.531 -0.633 2.289
H18 2.676 -1.270 0.589
H19 1.006 -2.548 2.868
H20 1.158 -3.175 1.166
H21 0.918 0.510 -1.402
H22 -1.053 1.335 0.777
H23 0.657 1.721 0.644
H24 -1.654 2.742 -1.056
H25 -0.534 3.670 -0.065
H26 -0.084 2.468 -2.532